Electron affinities of radicals (calculated, gas phase, 298.15 K, ±3 kJ/mol):

{"radical": "[NH]Cc1ccc2cc(C(F)(F)F)oc2c1", "anion": "[NH-]Cc1ccc2cc(C(F)(F)F)oc2c1", "electron_affinity_kj_per_mol": 129}